## Calculated geometry and vibrations (isolated molecules, Å, at the energy minimum)

### C=C[C@H]1CCC[C@H](C(=O)O)O1, C8H12O3

Frequencies (harmonic, cm-1): 66, 77, 129, 137, 194, 255, 305, 334, 359, 433, 475, 514, 542, 584, 608, 659, 718, 762, 817, 867, 885, 913, 930, 952, 982, 1017, 1031, 1057, 1076, 1115, 1140, 1154, 1196, 1199, 1246, 1293, 1315, 1326, 1335, 1371, 1376, 1384, 1397, 1402, 1414, 1455, 1476, 1487, 1505, 1697, 1846, 2960, 3038, 3040, 3052, 3063, 3092, 3099, 3123, 3157, 3168, 3257, 3695
Zero-point energy: 5.304 eV
Entropy at 298.15 K (vibrations below 60 cm^-1 counted as 60): 415.2 J/(mol K)
Rotational constants (GHz): 1.678, 0.925, 0.701

23
C=C[C@H]1CCC[C@H](C(=O)O)O1
C -0.187 -0.796 1.797
H 0.901 -2.244 0.599
C 0.336 -0.586 -0.630
H -1.460 1.035 -1.685
C -0.696 1.267 0.467
H -0.649 -1.020 -0.857
H 1.826 1.042 -2.298
H 0.579 1.179 2.163
H -0.604 2.355 0.474
H 1.387 -1.971 -1.944
H -1.140 1.011 2.534
H 0.153 -1.165 2.764
H 1.792 -0.756 0.923
C 0.803 -1.162 0.700
H -1.153 -1.266 1.594
O -2.333 0.944 -1.274
C 1.932 -0.017 -2.479
C 1.267 -0.911 -1.751
O 0.199 0.837 -0.552
C -0.355 0.717 1.840
O -3.049 0.858 0.830
H 2.596 -0.335 -3.269
C -2.145 0.983 0.055

### C=C[C@H]1CCC[C@@H](C(=O)O)O1, C8H12O3

Frequencies (harmonic, cm-1): 45, 68, 110, 125, 178, 268, 284, 329, 350, 386, 441, 478, 544, 567, 627, 683, 688, 735, 851, 861, 898, 926, 942, 954, 991, 1004, 1016, 1068, 1103, 1128, 1146, 1174, 1209, 1236, 1245, 1288, 1312, 1316, 1326, 1334, 1376, 1390, 1392, 1398, 1420, 1472, 1480, 1489, 1502, 1700, 1847, 2991, 2998, 3028, 3039, 3047, 3092, 3097, 3119, 3146, 3162, 3241, 3693
Zero-point energy: 5.291 eV
Entropy at 298.15 K (vibrations below 60 cm^-1 counted as 60): 422.9 J/(mol K)
Rotational constants (GHz): 1.809, 0.753, 0.566

23
C=C[C@H]1CCC[C@@H](C(=O)O)O1
H 0.829 1.537 1.826
H -2.020 -1.667 1.381
C 2.816 1.667 -1.023
H -0.887 -0.732 -2.512
H 1.612 -0.222 0.290
H -2.333 -0.143 0.552
O -0.064 -0.187 -0.906
H -1.228 0.354 2.715
C -0.643 -0.058 1.893
H 0.075 -0.758 2.330
H 3.492 0.940 -0.592
C 1.500 1.568 -0.854
C -0.719 -1.273 -0.268
H 3.252 2.475 -1.593
C 0.852 0.497 -0.043
O -2.276 -2.911 -1.025
H 0.030 -2.000 0.069
H 0.830 2.298 -1.294
C -1.583 -1.974 -1.305
H -0.590 1.814 0.818
C 0.111 1.051 1.166
O -1.513 -1.472 -2.543
C -1.544 -0.805 0.919

### C=C[C@H]1CCC[C@H](C=O)O1, C8H12O2

Frequencies (harmonic, cm-1): 41, 88, 130, 163, 196, 241, 328, 361, 378, 447, 484, 521, 565, 619, 724, 815, 842, 870, 909, 930, 947, 962, 986, 1031, 1063, 1072, 1098, 1123, 1126, 1162, 1206, 1240, 1288, 1312, 1320, 1349, 1360, 1374, 1376, 1396, 1401, 1407, 1454, 1485, 1494, 1505, 1692, 1785, 2953, 2968, 3041, 3045, 3047, 3058, 3091, 3098, 3112, 3147, 3157, 3241
Zero-point energy: 5.122 eV
Entropy at 298.15 K (vibrations below 60 cm^-1 counted as 60): 404.3 J/(mol K)
Rotational constants (GHz): 2.348, 0.917, 0.808

22
C=C[C@H]1CCC[C@H](C=O)O1
H -0.637 -2.315 -0.208
H -1.022 1.261 0.188
H 1.549 -1.503 -1.208
H 1.273 0.952 -0.942
O -0.951 -0.683 0.892
H 0.526 -0.457 -2.842
C -0.637 0.690 1.045
C -1.093 -0.714 -1.505
H -2.148 0.445 2.642
H 1.219 0.407 2.062
H 1.519 -1.708 0.535
H 1.051 1.981 1.284
C 1.132 -1.100 -0.285
C -0.539 -0.387 -2.671
O -1.198 2.222 2.796
C -0.384 -1.256 -0.292
C 1.551 0.352 -0.073
H -2.168 -0.630 -1.384
C -1.392 1.156 2.267
C 0.861 0.916 1.163
H -1.147 -0.046 -3.496
H 2.634 0.418 0.030

### C=C[C@H]1CCC[C@@H](C=O)O1, C8H12O2

Frequencies (harmonic, cm-1): 46, 87, 131, 152, 174, 250, 285, 359, 391, 432, 473, 515, 550, 634, 682, 823, 857, 886, 914, 936, 948, 981, 1012, 1025, 1035, 1075, 1113, 1140, 1154, 1170, 1197, 1235, 1288, 1310, 1324, 1332, 1334, 1372, 1385, 1389, 1398, 1418, 1455, 1479, 1488, 1502, 1697, 1786, 2942, 2952, 2957, 3026, 3039, 3045, 3088, 3094, 3112, 3154, 3167, 3257
Zero-point energy: 5.111 eV
Entropy at 298.15 K (vibrations below 60 cm^-1 counted as 60): 407.5 J/(mol K)
Rotational constants (GHz): 2.121, 0.959, 0.695

22
C=C[C@H]1CCC[C@@H](C=O)O1
H 2.381 1.005 -1.587
C -1.651 -0.905 -0.133
C 1.772 1.585 0.339
H 1.900 2.290 1.152
C 2.498 1.701 -0.770
C -0.227 -1.396 -0.346
H 0.726 -2.037 -2.239
H 1.030 -0.061 1.455
O -0.843 -3.220 -1.767
H -0.902 1.781 0.006
H -2.303 -1.764 0.022
H -2.673 0.489 1.167
H -1.461 -0.497 1.968
C -1.680 0.055 1.049
O 0.675 -0.327 -0.547
H 0.088 -1.984 0.530
C -0.636 1.149 0.856
H 3.223 2.495 -0.874
H -1.979 -0.394 -1.041
H -0.571 1.789 1.738
C 0.734 0.537 0.578
C -0.102 -2.292 -1.556

### C=C[C@H]1CCC[C@H](CN)O1, C8H15NO

Frequencies (harmonic, cm-1): 72, 91, 142, 180, 188, 232, 265, 300, 359, 362, 444, 487, 513, 568, 637, 662, 796, 855, 880, 891, 914, 919, 948, 962, 1001, 1016, 1030, 1046, 1075, 1094, 1125, 1146, 1151, 1192, 1226, 1248, 1296, 1312, 1323, 1334, 1371, 1381, 1386, 1392, 1400, 1406, 1413, 1450, 1479, 1489, 1499, 1507, 1674, 1695, 2958, 3034, 3036, 3036, 3048, 3050, 3080, 3085, 3091, 3096, 3152, 3166, 3256, 3490, 3569
Zero-point energy: 6.135 eV
Entropy at 298.15 K (vibrations below 60 cm^-1 counted as 60): 411.3 J/(mol K)
Rotational constants (GHz): 1.648, 1.174, 0.804

25
C=C[C@H]1CCC[C@H](CN)O1
H 0.351 -2.370 0.019
O 0.075 0.126 -0.916
C 1.821 -0.145 0.762
H -1.004 2.363 -0.754
H 0.261 3.354 -0.897
C 1.058 0.816 -0.144
H 1.263 2.562 1.068
C -0.857 -0.621 -0.154
H 2.426 -0.801 0.134
H -0.881 -2.229 1.275
H -1.405 0.051 0.523
C -1.789 -1.176 -2.414
H 0.359 -0.381 2.340
N -0.339 2.905 -0.216
H 1.738 1.219 -0.897
C -1.847 -1.245 -1.086
H 1.444 -1.745 2.161
C -0.145 -1.669 0.695
C 0.449 1.999 0.608
H -0.997 -0.631 -2.906
C 0.877 -0.999 1.603
H -0.181 1.650 1.427
H 2.506 0.423 1.395
H -2.535 -1.662 -3.026
H -2.646 -1.794 -0.602

### C=C[C@H]1CCC[C@H](Cc2ccccc2)O1, C14H18O

Frequencies (harmonic, cm-1): 30, 39, 60, 99, 128, 164, 208, 236, 271, 329, 348, 371, 411, 418, 462, 483, 494, 557, 579, 605, 629, 712, 722, 760, 817, 829, 845, 860, 875, 912, 930, 931, 942, 959, 982, 988, 1004, 1019, 1031, 1050, 1060, 1068, 1078, 1093, 1116, 1135, 1149, 1172, 1176, 1199, 1230, 1235, 1254, 1291, 1314, 1317, 1332, 1345, 1361, 1364, 1372, 1376, 1396, 1398, 1415, 1454, 1481, 1487, 1493, 1496, 1505, 1534, 1632, 1655, 1691, 2976, 3024, 3040, 3044, 3047, 3052, 3085, 3089, 3096, 3098, 3144, 3155, 3167, 3172, 3185, 3194, 3206, 3239
Zero-point energy: 7.859 eV
Entropy at 298.15 K (vibrations below 60 cm^-1 counted as 60): 481.8 J/(mol K)
Rotational constants (GHz): 1.322, 0.306, 0.291

33
C=C[C@H]1CCC[C@H](Cc2ccccc2)O1
C 1.915 0.934 1.116
H 3.913 1.080 0.267
C -0.628 -1.575 -0.378
C -2.455 -1.438 1.360
C 3.105 0.354 0.360
C -4.406 -0.063 1.032
C 2.380 0.911 -2.038
H 3.506 -0.763 -1.427
C 2.683 2.205 -1.965
H -2.345 0.084 -1.654
C 2.698 -0.152 -1.019
H -5.349 0.328 1.389
O 1.606 -1.068 -0.916
H -0.702 -1.896 -1.418
H -4.494 0.980 -0.843
C -1.960 -1.075 0.109
H 0.128 0.373 -0.871
H 1.578 1.855 0.635
C -3.924 0.304 -0.220
C -3.669 -0.938 1.821
C 0.770 -0.072 1.123
H 1.053 -0.959 1.697
H 3.501 -0.499 0.915
H 3.183 2.632 -1.106
H -1.883 -2.118 1.979
H 1.877 0.531 -2.921
H 2.441 2.876 -2.776
H -0.306 -2.437 0.208
H 2.206 1.192 2.134
H -4.038 -1.233 2.793
H -0.122 0.354 1.585
C -2.712 -0.200 -0.676
C 0.452 -0.506 -0.298